Bond strengths, calculated (gas phase, 298.15 K, from a machine-learned potential, ±0.02 eV)

CC(=O)OCS(=O)(=O)NCCc1ccccc1:

| bond | radicals formed | bond dissociation enthalpy (eV) |
| --- | --- | --- |
| C-C | methyl radical, [CH3] + O=[C]OCS(=O)(=O)NCCc1ccccc1 | 4.191 |
| C-O | acetyl radical, C[C]=O + [O]CS(=O)(=O)NCCc1ccccc1 | 4.339 |
| C-O | CC([O])=O + [CH2]S(=O)(=O)NCCc1ccccc1 | 3.816 |
| C-S | [CH2]OC(C)=O + O=[S](=O)NCCc1ccccc1 | 3.064 |
| N-S | CC(=O)OC[S](=O)=O + [NH]CCc1ccccc1 | 3.338 |
| C-N | CC(=O)OCS([NH])(=O)=O + [CH2]Cc1ccccc1 | 4.068 |
| C-C | [CH2]NS(=O)(=O)COC(C)=O + benzyl radical, [CH2]c1ccccc1 | 3.245 |
| C-C | [CH2]CNS(=O)(=O)COC(C)=O + phenyl radical, [c]1ccccc1 | 4.562 |
| C-H | [CH2]C(=O)OCS(=O)(=O)NCCc1ccccc1 + hydrogen atom, [H] | 4.291 |
| C-H | CC(=O)O[CH]S(=O)(=O)NCCc1ccccc1 + hydrogen atom, [H] | 4.324 |
| N-H | CC(=O)OCS(=O)(=O)[N]CCc1ccccc1 + hydrogen atom, [H] | 4.551 |
| C-H | CC(=O)OCS(=O)(=O)N[CH]Cc1ccccc1 + hydrogen atom, [H] | 4.106 |
| C-H | CC(=O)OCS(=O)(=O)NC[CH]c1ccccc1 + hydrogen atom, [H] | 3.995 |
| C-H | CC(=O)OCS(=O)(=O)NCCc1[c]cccc1 + hydrogen atom, [H] | 4.897 |
| C-H | CC(=O)OCS(=O)(=O)NCCc1c[c]ccc1 + hydrogen atom, [H] | 4.892 |
| C-H | CC(=O)OCS(=O)(=O)NCCc1cc[c]cc1 + hydrogen atom, [H] | 4.899 |

CC(=O)OCS(=O)(=O)NCCl:

| bond | radicals formed | bond dissociation enthalpy (eV) |
| --- | --- | --- |
| C-C | methyl radical, [CH3] + O=[C]OCS(=O)(=O)NCCl | 4.212 |
| C-O | acetyl radical, C[C]=O + [O]CS(=O)(=O)NCCl | 4.334 |
| C-O | CC([O])=O + [CH2]S(=O)(=O)NCCl | 3.682 |
| C-S | [CH2]OC(C)=O + O=[S](=O)NCCl | 2.992 |
| N-S | CC(=O)OC[S](=O)=O + [NH]CCl | 3.161 |
| C-N | CC(=O)OCS([NH])(=O)=O + [CH2]Cl | 3.836 |
| C-Cl | [CH2]NS(=O)(=O)COC(C)=O + chlorine atom, [Cl] | 3.391 |
| C-H | [CH2]C(=O)OCS(=O)(=O)NCCl + hydrogen atom, [H] | 4.277 |
| C-H | CC(=O)O[CH]S(=O)(=O)NCCl + hydrogen atom, [H] | 4.187 |
| N-H | CC(=O)OCS(=O)(=O)[N]CCl + hydrogen atom, [H] | 4.584 |
| C-H | CC(=O)OCS(=O)(=O)N[CH]Cl + hydrogen atom, [H] | 4.168 |

CC(=O)OCS(=O)(=O)NCO:

| bond | radicals formed | bond dissociation enthalpy (eV) |
| --- | --- | --- |
| C-C | methyl radical, [CH3] + O=[C]OCS(=O)(=O)NCO | 4.237 |
| C-O | acetyl radical, C[C]=O + [O]CS(=O)(=O)NCO | 4.343 |
| C-O | CC([O])=O + [CH2]S(=O)(=O)NCO | 3.788 |
| C-S | [CH2]OC(C)=O + O=[S](=O)NCO | 3.144 |
| N-S | CC(=O)OC[S](=O)=O + [NH]CO | 3.336 |
| C-N | CC(=O)OCS([NH])(=O)=O + [CH2]O | 4.083 |
| C-O | [CH2]NS(=O)(=O)COC(C)=O + hydroxyl radical, [OH] | 4.131 |
| C-H | [CH2]C(=O)OCS(=O)(=O)NCO + hydrogen atom, [H] | 4.293 |
| C-H | CC(=O)O[CH]S(=O)(=O)NCO + hydrogen atom, [H] | 4.343 |
| N-H | CC(=O)OCS(=O)(=O)[N]CO + hydrogen atom, [H] | 4.678 |
| C-H | CC(=O)OCS(=O)(=O)N[CH]O + hydrogen atom, [H] | 4.147 |
| O-H | CC(=O)OCS(=O)(=O)NC[O] + hydrogen atom, [H] | 4.645 |

CC(=O)OCS(=O)(=O)NCS(C)(=O)=O:

| bond | radicals formed | bond dissociation enthalpy (eV) |
| --- | --- | --- |
| C-C | methyl radical, [CH3] + CS(=O)(=O)CNS(=O)(=O)CO[C]=O | 4.204 |
| C-O | acetyl radical, C[C]=O + CS(=O)(=O)CNS(=O)(=O)C[O] | 4.308 |
| C-O | CC([O])=O + [CH2]S(=O)(=O)NCS(C)(=O)=O | 3.748 |
| C-S | [CH2]OC(C)=O + CS(=O)(=O)CN[S](=O)=O | 3.093 |
| N-S | CC(=O)OC[S](=O)=O + CS(=O)(=O)C[NH] | 3.228 |
| C-N | CC(=O)OCS([NH])(=O)=O + [CH2]S(C)(=O)=O | 4.020 |
| C-S | [CH2]NS(=O)(=O)COC(C)=O + C[S](=O)=O | 2.846 |
| C-S | CC(=O)OCS(=O)(=O)NC[S](=O)=O + methyl radical, [CH3] | 3.079 |
| C-H | [CH2]C(=O)OCS(=O)(=O)NCS(C)(=O)=O + hydrogen atom, [H] | 4.233 |
| C-H | CC(=O)O[CH]S(=O)(=O)NCS(C)(=O)=O + hydrogen atom, [H] | 4.306 |
| N-H | CC(=O)OCS(=O)(=O)[N]CS(C)(=O)=O + hydrogen atom, [H] | 4.548 |
| C-H | CC(=O)OCS(=O)(=O)N[CH]S(C)(=O)=O + hydrogen atom, [H] | 4.070 |
| C-H | [CH2]S(=O)(=O)CNS(=O)(=O)COC(C)=O + hydrogen atom, [H] | 4.527 |

CC(=O)OCS(=O)(=O)NC[N+](=O)[O-]:

| bond | radicals formed | bond dissociation enthalpy (eV) |
| --- | --- | --- |
| C-C | methyl radical, [CH3] + O=[C]OCS(=O)(=O)NC[N+](=O)[O-] | 4.289 |
| C-O | acetyl radical, C[C]=O + [O]CS(=O)(=O)NC[N+](=O)[O-] | 4.383 |
| C-O | CC([O])=O + [CH2]S(=O)(=O)NC[N+](=O)[O-] | 3.826 |
| C-S | [CH2]OC(C)=O + O=[N+]([O-])CN[S](=O)=O | 3.146 |
| N-S | CC(=O)OC[S](=O)=O + [NH]C[N+](=O)[O-] | 3.242 |
| C-N | CC(=O)OCS([NH])(=O)=O + [CH2][N+](=O)[O-] | 4.014 |
| C-H | [CH2]C(=O)OCS(=O)(=O)NC[N+](=O)[O-] + hydrogen atom, [H] | 4.288 |
| C-H | CC(=O)O[CH]S(=O)(=O)NC[N+](=O)[O-] + hydrogen atom, [H] | 4.253 |
| N-H | CC(=O)OCS(=O)(=O)[N]C[N+](=O)[O-] + hydrogen atom, [H] | 4.737 |
| C-H | CC(=O)OCS(=O)(=O)N[CH][N+](=O)[O-] + hydrogen atom, [H] | 4.050 |
| C-N | [CH2]NS(=O)(=O)COC(C)=O + O=[N+][O-] | 2.487 |

CC(C)(C)CNS(=O)(=O)CBr:

| bond | radicals formed | bond dissociation enthalpy (eV) |
| --- | --- | --- |
| C-C | methyl radical, [CH3] + C[C](C)CNS(=O)(=O)CBr | 3.827 |
| C-C | tert-butyl radical, C[C](C)C + [CH2]NS(=O)(=O)CBr | 3.636 |
| C-N | [CH2]C(C)(C)C + [NH]S(=O)(=O)CBr | 4.021 |
| N-S | CC(C)(C)C[NH] + O=[S](=O)CBr | 3.362 |
| C-S | CC(C)(C)CN[S](=O)=O + [CH2]Br | 3.045 |
| C-Br | [CH2]S(=O)(=O)NCC(C)(C)C + bromine atom, [Br] | 2.989 |
| C-H | [CH2]C(C)(C)CNS(=O)(=O)CBr + hydrogen atom, [H] | 4.426 |
| C-H | CC(C)(C)[CH]NS(=O)(=O)CBr + hydrogen atom, [H] | 4.144 |
| N-H | CC(C)(C)C[N]S(=O)(=O)CBr + hydrogen atom, [H] | 4.392 |
| C-H | CC(C)(C)CNS(=O)(=O)[CH]Br + hydrogen atom, [H] | 4.285 |